Enthalpies of isomers of C6H12OS2 (calculated, gas phase, 298.15 K, ±1.7 kJ/mol)

isomer	enthalpy above the lowest of these (kJ/mol)
CC(C)CC(=O)SCS	0.0
C[S@](=O)[C@H]1CC[C@@H](S)C1	80.4